Isomers (calculated, isolated molecules, 298.15 K)

C13H26N2 (±3 kJ/mol):

| isomer | enthalpy above the lowest of these (kJ/mol) |
| --- | --- |
| CC(C)(C)[C@H]1CC[C@@H]2CNCCC[C@H]2N1 | 0 |
| C[C@H]1CCCC[C@@H](N[C@@H](N)C2CCC2)C1 | 77 |

C10H13F3OS (±3 kJ/mol):

| isomer | enthalpy above the lowest of these (kJ/mol) |
| --- | --- |
| CSc1cc(C(C)(C)C)c(C(F)(F)F)o1 | 0 |
| FC(F)(F)O[C@]12CS[C@H]1C[C@H]1CC[C@H]1C2 | 29 |
| C=C[C@H](S/C=C\OC(F)(F)F)C1CCC1 | 139 |
| C=C[C@H](OC(F)(F)F)S/C=C/C1CCC1 | 145 |

C12H12BrNO2 (±3 kJ/mol):

| isomer | enthalpy above the lowest of these (kJ/mol) |
| --- | --- |
| CC(=O)O[C@H](Br)CCc1ccc(C#N)cc1 | 0 |
| C[C@H](CBr)OC(=O)Cc1ccc(C#N)cc1 | 1 |
| CC#CCC[C@H](Br)c1ccc([N+](=O)[O-])cc1 | 416 |
| CC#C[C@H](Br)CCc1ccc([N+](=O)[O-])cc1 | 421 |
| C#CCCC[C@H](Br)c1ccc([N+](=O)[O-])cc1 | 433 |

C12H21N (±2 kJ/mol):

| isomer | enthalpy above the lowest of these (kJ/mol) |
| --- | --- |
| C1CC[C@H]2[C@H](C1)CN[C@H]1CCC[C@@H]21 | 0 |
| C1CC[C@H]2NC[C@]23CCCC[C@@H]3C1 | 94 |
| CN(C1CC1)[C@H]1CC[C@@H]2CCC[C@@H]21 | 146 |

C6H12ClNO (±0.8 kJ/mol):

| isomer | enthalpy above the lowest of these (kJ/mol) |
| --- | --- |
| CN(/C=C/CCl)CCO | 0 |
| CN(/C=C\CCl)CCO | 16 |

C6H9BrN2O3S (±1 kJ/mol):

| isomer | enthalpy above the lowest of these (kJ/mol) |
| --- | --- |
| O=C[C@H]1N[C@@](Br)(C=O)[C@@H](NO)CS1 | 0 |
| O=C[C@H]1N[C@@](Br)(C=O)[C@H](NO)CS1 | 7 |
| O=C[C@H]1N[C@](Br)(C=O)[C@@H](NO)CS1 | 21 |
| O=C[C@H]1N[C@](Br)(C=O)[C@H](NO)CS1 | 39 |